# Computed conformers (gas phase, atoms numbered as in the SMILES, hydrogens last, machine-learned potential, ±0.004 eV)

## NN1C[C@@H](S)CC1=O

conformer	shape	relative energy (eV)
1	H9-N1-N2-C3 114°; C3-C4-S5-H14 62°	0.000
2	H9-N1-N2-C3 -111°; C3-C4-S5-H14 59°	0.007
3	H9-N1-N2-C3 118°; C3-C4-S5-H14 -67°	0.010
4	H9-N1-N2-C3 114°; C3-C4-S5-H14 -173°	0.018
5	H9-N1-N2-C3 -110°; C3-C4-S5-H14 -64°	0.026

## NN1C[C@@H](c2ccccc2)CC1=O

conformer	shape	relative energy (eV)
1	H14-N1-N2-C3 -135°; C3-C4-C5-C6 61°	0.000
2	H14-N1-N2-C3 137°; C3-C4-C5-C6 41°	0.030
3	H14-N1-N2-C3 -133°; C3-C4-C5-C6 -26°	0.035

## O=C(O)[C@@H]1CC(=O)N(Br)C1

conformer	shape	relative energy (eV)
1	O1-C2-O3-H11 0°; O1-C2-C4-C5 5°	0.000
2	O1-C2-O3-H11 0°; O1-C2-C4-C5 112°	0.006
3	O1-C2-O3-H11 0°; O1-C2-C4-C5 -8°	0.020
4	O1-C2-O3-H11 0°; O1-C2-C4-C5 124°	0.021
5	O1-C2-O3-H11 -179°; O1-C2-C4-C5 118°	0.241